Computed enthalpies of isomers (gas phase, 298.15 K, ±1.3 kJ/mol)

C11H20O2:

isomer	ΔH relative to the lowest isomer listed (kJ/mol)
COC(=O)[C@@H]1CCCC[C@H]1C(C)C	0.0
COC(=O)[C@@H]1CCCC[C@@H]1C(C)C	6.8

C5H12O2:

isomer	ΔH relative to the lowest isomer listed (kJ/mol)
C[C@@H](CO)CCO	0.0
CCC(CO)CO	1.9
CC(C)COCO	6.0
COC[C@@H](C)CO	35.9
COCCCCO	41.8
CCCOCOC	53.8
CC(C)[C@@H](C)OO	216.2
CC(C)CCOO	230.0

C15H18N4O2S:

isomer	ΔH relative to the lowest isomer listed (kJ/mol)
O=S(=O)(N[C@@H]1C[C@H]2CCC[C@H]2C1)c1cnc2cnncc2c1	0.0
O=S(=O)(N[C@H]1C[C@H]2CCC[C@H]2C1)c1cnc2cnncc2c1	0.6
O=S(=O)(NC1C[C@@H]2CCC[C@H]2C1)c1cnc2cnncc2c1	37.4